**Computed geometry (gas phase, Å, at the energy minimum)**

**CO/C=[N+](\C)[O-], C3H7NO2**

13
CO/C=[N+](\C)[O-] C3H7NO2
C -1.13 -0.19 -1.87
H -1.22 -1.12 -2.42
H 1.90 -0.86 1.76
O -0.11 -0.40 -0.90
H 0.36 -1.47 1.10
H -0.85 0.61 -2.56
H 0.05 1.69 -0.60
N 0.65 0.62 1.02
C 0.84 -0.68 1.67
H -2.08 0.05 -1.39
C 0.17 0.71 -0.18
O 1.01 1.65 1.70
H 0.41 -0.59 2.66

Rotational constants (GHz): 8.769, 2.149, 1.790

**COc1ccc(/C=[N+](/C)[O-])cc1, C9H11NO2**

23
COc1ccc(/C=[N+](/C)[O-])cc1 C9H11NO2
C 0.19 -0.76 -0.17
O 0.90 -0.71 -2.93
C -0.06 -1.22 1.12
O -0.75 -0.71 3.39
N 0.65 0.54 -2.86
H 0.43 -2.40 3.58
H 0.60 2.33 -3.99
C -0.40 1.47 0.54
C 0.02 0.60 -0.48
H -0.98 1.68 2.60
H 1.86 1.14 -4.42
C 0.83 1.27 -4.12
H 0.17 0.82 -4.85
C 0.25 1.18 -1.78
H -0.53 2.52 0.32
C -0.48 -0.35 2.11
H -1.26 -2.70 3.13
H 0.07 -2.28 1.33
H -0.86 -2.16 4.77
H 0.09 2.24 -1.91
C -0.60 -2.07 3.72
H 0.51 -1.43 -0.94
C -0.65 1.01 1.82

Rotational constants (GHz): 3.021, 0.423, 0.373

**COc1ccc(/C=[N+](\C)[O-])cc1, C9H11NO2**

23
COc1ccc(/C=[N+](\C)[O-])cc1 C9H11NO2
H -0.23 -3.31 -2.78
C -0.06 -1.80 -0.56
C -0.63 -0.03 0.97
H 0.20 1.22 -2.06
H 1.19 3.25 2.69
C 0.02 0.49 -1.28
H -1.00 0.27 1.94
N -0.27 3.06 1.26
C -0.47 -1.38 0.70
O 0.07 -3.14 -0.73
C 0.46 2.50 2.40
H 0.95 1.57 2.12
H -0.68 -2.13 1.45
C 0.49 -3.60 -2.00
H -0.24 2.34 3.21
H 1.47 -3.20 -2.26
H -1.01 2.97 -0.60
H 0.49 -1.15 -2.55
H 0.53 -4.68 -1.93
C 0.18 -0.86 -1.56
C -0.37 0.94 -0.01
C -0.57 2.37 0.19
O -0.54 4.30 1.38

Rotational constants (GHz): 3.268, 0.408, 0.376

**C/[N+]([O-])=C/C(N)=O, C3H6N2O2**

13
C/[N+]([O-])=C/C(N)=O C3H6N2O2
N -1.07 1.96 0.12
H 1.05 -1.95 -1.61
C -0.33 -0.28 0.58
O -1.92 0.81 1.89
N 0.51 -0.35 -0.42
H -0.43 1.92 -0.67
H -1.64 2.76 0.32
H 2.34 -1.30 -0.59
C -1.18 0.89 0.92
H -0.40 -1.13 1.23
O 0.74 0.56 -1.28
C 1.29 -1.58 -0.63
H 1.05 -2.31 0.14

Rotational constants (GHz): 5.945, 1.813, 1.401

**C/[N+]([O-])=C\C(N)=O, C3H6N2O2**

13
C/[N+]([O-])=C\C(N)=O C3H6N2O2
H 1.50 1.45 -0.31
H -2.47 -0.47 -1.94
O 1.03 -0.02 2.31
O -0.09 0.18 -1.70
C 1.83 0.57 0.22
C -0.83 -0.18 -0.79
H 2.65 0.77 0.89
H -1.13 -0.61 1.38
H 2.08 -0.19 -0.52
H -2.75 -0.75 -0.26
N -2.11 -0.57 -1.01
C -0.44 -0.26 0.63
N 0.74 0.07 1.09

Rotational constants (GHz): 5.739, 1.835, 1.403

**C/[N+]([O-])=C/C1CCC1, C6H11NO**

19
C/[N+]([O-])=C/C1CCC1 C6H11NO
H 0.96 1.35 -0.82
H -0.83 1.80 -2.49
C 0.53 -0.29 2.98
C 0.04 -0.63 -0.76
H 0.82 -1.33 3.09
H -2.11 -0.65 -1.47
H 0.18 -1.55 -1.32
H 0.63 -1.87 1.01
C -0.54 0.77 -2.30
O -0.10 1.24 1.37
H -1.65 0.71 -0.41
C -1.31 0.02 -1.18
N 0.24 0.03 1.58
H -0.37 -0.09 3.56
H 1.32 0.37 3.31
H -0.55 0.21 -3.23
H 1.66 0.27 -2.06
C 0.33 -0.90 0.66
C 0.76 0.53 -1.51

Rotational constants (GHz): 4.928, 1.257, 1.196